## Computed bond lengths and angles (gas phase, atoms numbered as in the SMILES, hydrogens last)

### C[S@](=O)C(=O)Cc1ccccc1

bond,length (Å)
C1-S2,1.805
S2=O3,1.483
S2-C4,1.862
C4=O5,1.200
C4-C6,1.506
C6-C7,1.514
C7:C8,1.395
C8:C9,1.390
C9:C10,1.391
C10:C11,1.391
C11:C12,1.391
C12:C7,1.394

angle,value (degrees)
C1-S2-O3,108.0
C1-S2-C4,93.0
O3-S2-C4,108.4
S2-C4-O5,118.1
S2-C4-C6,115.3
O5-C4-C6,126.6
C4-C6-C7,108.2
C6-C7-C8,119.7
C6-C7-C12,120.8
C8-C7-C12,119.5
C7-C8-C9,120.3
C8-C9-C10,120.0
C9-C10-C11,119.8
C10-C11-C12,120.3

### C[S@](=O)CC(=O)Br

bond,length (Å)
C1-S2,1.796
S2=O3,1.476
S2-C4,1.841
C4-C5,1.493
C5=O6,1.183
C5-Br7,1.957

angle,value (degrees)
C1-S2-O3,106.8
C1-S2-C4,96.2
O3-S2-C4,104.0
S2-C4-C5,113.3
C4-C5-O6,127.0
C4-C5-Br7,112.1
O6-C5-Br7,120.8

### C[S@](=O)CC(=O)CCl

bond,length (Å)
C1-S2,1.792
S2=O3,1.483
S2-C4,1.828
C4-C5,1.508
C5=O6,1.211
C5-C7,1.511
C7-Cl8,1.784

angle,value (degrees)
C1-S2-O3,106.8
C1-S2-C4,97.8
O3-S2-C4,106.7
S2-C4-C5,110.0
C4-C5-O6,121.5
C4-C5-C7,117.3
O6-C5-C7,121.1
C5-C7-Cl8,110.2